Effects of one substituent, computed (gas phase, 298.15 K, ±1.8 to 4 kJ/mol)

Addition of methanol to the carbonyl group with CO

substituent: molecule | product | reaction enthalpy (kJ/mol)
trifluoromethoxy: NCCC(=O)CC(O)OC(F)(F)F | COC(O)(CCN)CC(O)OC(F)(F)F | -45.0
4-cyanophenyl: N#Cc1ccc(C(O)CC(=O)CCN)cc1 | COC(O)(CCN)CC(O)c1ccc(C#N)cc1 | -36.5
H: NCCC(=O)CCO | COC(O)(CCN)CCO | -31.5
methylthio: CSC(O)CC(=O)CCN | COC(O)(CCN)CC(O)SC | -30.8
benzyl: NCCC(=O)CC(O)Cc1ccccc1 | COC(O)(CCN)CC(O)Cc1ccccc1 | -25.8
cyclobutyl: NCCC(=O)CC(O)C1CCC1 | COC(O)(CCN)CC(O)C1CCC1 | -19.8

Bond dissociation enthalpy

substituent: molecule | product | bond dissociation enthalpy (kJ/mol)
vinyl: C=CC[SiH2]C | [CH2]C=C + C[SiH2] | 310.9
amino: C[SiH2]CN | C[SiH2] + [CH2]N | 325.0
mercapto: C[SiH2]CS | C[SiH2] + [CH2]S | 343.7
acetyl: C[SiH2]CC(C)=O | C[SiH2] + [CH2]C(C)=O | 355.1
carboxy: C[SiH2]CC(=O)O | C[SiH2] + [CH2]C(=O)O | 356.7
chloro: C[SiH2]CCl | C[SiH2] + [CH2]Cl | 357.6
methyl: CC[SiH2]C | [CH2]C + C[SiH2] | 361.4
H: C[SiH2]C | [CH3] + C[SiH2] | 378.3

fluoro: O=C(NCF)OC[N+](=O)[O-] | O=[C]OC[N+](=O)[O-] + [NH]CF | 440.0
mercapto: O=C(NCS)OC[N+](=O)[O-] | O=[C]OC[N+](=O)[O-] + [NH]CS | 442.7
methoxycarbonyl: COC(=O)CNC(=O)OC[N+](=O)[O-] | COC(=O)C[NH] + O=[C]OC[N+](=O)[O-] | 445.2
cyclopropyl: O=C(NCC1CC1)OC[N+](=O)[O-] | O=[C]OC[N+](=O)[O-] + [NH]CC1CC1 | 448.1
ethyl: CCCNC(=O)OC[N+](=O)[O-] | CCC[NH] + O=[C]OC[N+](=O)[O-] | 448.2
vinyl: C=CCNC(=O)OC[N+](=O)[O-] | C=CC[NH] + O=[C]OC[N+](=O)[O-] | 449.3
acetoxy: CC(=O)OCNC(=O)OC[N+](=O)[O-] | CC(=O)OC[NH] + O=[C]OC[N+](=O)[O-] | 453.0
benzyl: O=C(NCCc1ccccc1)OC[N+](=O)[O-] | O=[C]OC[N+](=O)[O-] + [NH]CCc1ccccc1 | 456.1